# Calculated geometry (gas phase, Å, at the energy minimum)

## COC(=O)CNC(=O)OCS, C5H9NO4S

20
C5H9NO4S
C -0.2145 -0.5447 -0.7303
H 2.6039 1.4204 3.6272
O -2.0286 -1.1305 -2.0870
H 0.2977 -0.0949 -1.5826
O 2.3140 -0.2641 0.3792
C 2.7313 1.0898 2.6024
H -3.9981 -1.5504 -1.5786
S 3.6771 2.3663 1.7575
O -2.4860 0.0806 -0.2503
N 0.0847 0.1404 0.4944
H -3.5325 -1.7103 -3.2960
H 3.9831 1.6116 0.6970
C -1.7004 -0.4819 -0.9700
H 3.2696 0.1490 2.5649
C -3.4297 -1.1165 -2.3962
O 1.4111 0.9122 2.0990
H -0.6657 0.5890 0.9913
H -3.7649 -0.0971 -2.5657
H 0.0949 -1.5897 -0.6930
C 1.3529 0.2208 0.9368

Rotational constants (GHz): 3.438, 0.310, 0.301

## CCn1cccc1, C6H9N

16
C6H9N
C 0.1717 -0.7975 1.2019
H -1.8427 0.2136 -1.1276
H 0.6475 1.9702 -1.2271
H -1.1202 -1.0676 2.9446
H 1.9168 1.4550 -0.1166
C 1.4483 1.2482 -1.0770
N -0.0942 -0.4005 -0.0803
H 1.1724 -1.0628 1.4954
H 2.1903 1.3858 -1.8625
C -1.4287 -0.1196 -0.1918
C 0.8999 -0.1691 -1.1072
H -3.0716 -0.2407 1.2443
H 0.4395 -0.3822 -2.0713
C -2.0245 -0.3538 1.0250
H 1.7007 -0.8933 -0.9627
C -1.0052 -0.7857 1.9129

Rotational constants (GHz): 6.535, 1.973, 1.719

## FC(F)(F)c1ccc(C2=CCC[C@@H]2[C@@H]2CO2)cc1, C14H13F3O

31
C14H13F3O
H -2.6966 -2.2516 0.8434
H 2.0220 -3.2204 -1.4597
F -3.2487 4.0421 -0.4771
C -0.1711 1.2142 0.8875
C -1.7364 -2.0549 1.3016
H 2.2056 -0.5486 -2.0082
O -1.0051 -3.2210 1.6986
H 1.7694 -3.6905 0.9150
H 0.2515 0.6969 -2.4279
H 0.7683 -1.3079 1.8570
C 2.0086 -2.6583 0.6647
C 0.2562 0.5820 -0.2839
H -0.9588 2.8417 -2.5198
F -1.7033 5.0524 0.6249
H -1.7069 -1.2373 2.0111
H -1.1710 2.9037 1.7536
C -1.1388 3.0060 -0.3880
C -0.5077 -2.4380 0.6124
C 1.9081 -1.1050 -1.1296
C 0.7981 -1.7252 0.8491
C -0.7340 2.3868 -1.5662
H 3.5341 -2.5261 -0.9123
H 2.8094 -2.3316 1.3271
H 0.0530 0.7732 1.8484
F -1.6376 5.0020 -1.5293
C 1.0124 -0.6778 -0.2280
C -0.0455 1.1849 -1.5103
C 2.4525 -2.4653 -0.7957
C -1.9279 4.2785 -0.4428
C -0.8597 2.4187 0.8400
H -0.6002 -2.9236 -0.3558

Rotational constants (GHz): 0.922, 0.193, 0.173

## FC(F)(F)c1ccc(C2=CCC[C@@H]2[C@H]2CO2)cc1, C14H13F3O

31
C14H13F3O
C 1.2911 -0.9734 -1.7284
F -4.8035 -1.3667 2.0741
H 4.0378 -0.1158 -0.8377
H 1.3124 2.5096 1.2285
H -2.6614 -2.1133 1.0271
C 1.7053 1.6986 0.6309
H -0.9360 2.4896 0.5711
C 1.8810 -2.1721 -2.3223
C -3.1320 -0.0228 1.1060
H 3.7627 1.3298 1.0969
H 2.1394 -1.1919 0.1879
F -5.2789 -0.3916 0.2176
C -1.3070 1.4811 0.6884
C -0.9404 -0.8951 0.6383
F -5.1511 0.7603 2.0290
C -0.4311 0.4014 0.5217
C -4.5896 -0.2547 1.3616
H -0.2910 -1.7451 0.4905
H 2.7218 -2.6414 -1.8258
H 1.7997 -2.3436 -3.3873
C -2.6459 1.2752 0.9800
C 1.8817 -0.3662 -0.4854
H 3.5485 2.5353 -0.1600
O 0.6457 -2.2441 -1.6049
H -3.3121 2.1163 1.1046
C 0.9929 0.6315 0.2396
H 0.7729 -0.2829 -2.3878
H 2.9916 0.9193 -1.8048
C 3.1267 0.4790 -0.8145
C -2.2810 -1.1067 0.9326
C 3.1496 1.6003 0.2325

Rotational constants (GHz): 0.879, 0.202, 0.174